Computed vibrations (gas phase, harmonic)

c1cnc(C[C@@H]2CC[C@@]34OCOCC[C@H]3CCNCC[C@H]4C2)nn1, C18H28N4O2:

Vibrational wavenumbers, cm⁻¹: 21, 30, 39, 80, 94, 106, 113, 124, 164, 168, 219, 235, 244, 267, 286, 300, 327, 336, 354, 365, 371, 378, 380, 402, 424, 429, 450, 500, 510, 525, 538, 567, 594, 629, 635, 669, 686, 722, 761, 794, 811, 829, 840, 849, 857, 860, 880, 891, 897, 911, 946, 960, 966, 984, 992, 1002, 1014, 1016, 1028, 1038, 1059, 1063, 1069, 1085, 1093, 1098, 1100, 1106, 1112, 1124, 1140, 1152, 1161, 1176, 1188, 1191, 1202, 1215, 1221, 1232, 1244, 1257, 1271, 1284, 1291, 1297, 1311, 1312, 1322, 1328, 1337, 1341, 1350, 1356, 1358, 1364, 1380, 1393, 1396, 1398, 1403, 1407, 1410, 1413, 1422, 1432, 1442, 1450, 1471, 1479, 1483, 1485, 1491, 1496, 1501, 1505, 1507, 1509, 1522, 1532, 1573, 1598, 2941, 2953, 2975, 3003, 3012, 3022, 3029, 3032, 3034, 3036, 3043, 3050, 3053, 3055, 3056, 3061, 3082, 3084, 3088, 3100, 3102, 3105, 3113, 3118, 3138, 3174, 3206, 3556
Zero-point energy: 288.1 kcal/mol
Entropy at 298.15 K (vibrations below 60 cm^-1 counted as 60): 608.1 J/(mol K)
Rotational constants (GHz): 0.442, 0.138, 0.121

c1cnc(C[C@@H]2CC[C@]34OCOCC[C@@H]3CCNCC[C@H]4C2)nn1, C18H28N4O2:

Vibrational wavenumbers, cm⁻¹: 18, 37, 44, 73, 89, 94, 123, 144, 156, 174, 197, 217, 249, 262, 271, 305, 323, 339, 352, 370, 374, 383, 397, 423, 437, 444, 468, 478, 502, 522, 551, 569, 631, 635, 650, 653, 683, 688, 723, 788, 794, 822, 832, 837, 862, 862, 890, 900, 913, 926, 928, 943, 962, 982, 996, 1001, 1005, 1018, 1027, 1043, 1060, 1069, 1074, 1078, 1092, 1099, 1103, 1113, 1116, 1134, 1138, 1148, 1167, 1175, 1191, 1194, 1209, 1211, 1221, 1231, 1244, 1257, 1271, 1284, 1289, 1298, 1314, 1321, 1329, 1331, 1340, 1348, 1365, 1369, 1371, 1375, 1379, 1384, 1391, 1393, 1396, 1407, 1409, 1414, 1421, 1424, 1449, 1453, 1479, 1483, 1488, 1488, 1490, 1497, 1500, 1506, 1507, 1514, 1518, 1528, 1574, 1598, 2950, 2962, 2978, 2998, 3024, 3024, 3027, 3033, 3036, 3044, 3047, 3049, 3057, 3059, 3061, 3068, 3074, 3084, 3085, 3088, 3094, 3101, 3111, 3123, 3124, 3175, 3207, 3563
Zero-point energy: 288.3 kcal/mol
Entropy at 298.15 K (vibrations below 60 cm^-1 counted as 60): 608.3 J/(mol K)
Rotational constants (GHz): 0.430, 0.160, 0.134